## Computed reaction enthalpies from bond strengths (gas phase, 298.15 K, bond dissociation enthalpies in kJ/mol, machine-learned potential, ±2 kJ/mol)

O=[N+]([O-])c1cnnnc1 + CCl → C + O=[N+]([O-])c1cnnnc1Cl; broken H-C in O=[N+]([O-])c1cnnnc1 461.0, C-Cl in CCl 349.7; formed H-C in C 438.0, C-Cl in O=[N+]([O-])c1cnnnc1Cl 369.7; ΔH 810.7 - 807.7 = 3.0 kJ/mol

O=[N+]([O-])c1nc(F)no1 + S → O=[N+]([O-])c1nc(S)no1 + F; broken C-F in O=[N+]([O-])c1nc(F)no1 545.2, S-H in S 380.5; formed C-S in O=[N+]([O-])c1nc(S)no1 398.1, F-H in F 570.3; ΔH 925.7 - 968.4 = -42.7 kJ/mol

O=[N+]([O-])c1nnsn1 + C → C[N+](=O)[O-] + c1nnsn1; broken N-C in O=[N+]([O-])c1nnsn1 267.8, C-H in C 438.0; formed N-C in C[N+](=O)[O-] 253.2, C-H in c1nnsn1 488.7; ΔH 705.8 - 741.9 = -36.1 kJ/mol

O=[N+]([O-])c1nsc(F)n1 + CCl → C[N+](=O)[O-] + Fc1nc(Cl)ns1; broken N-C in O=[N+]([O-])c1nsc(F)n1 266.7, C-Cl in CCl 349.7; formed N-C in C[N+](=O)[O-] 253.2, C-Cl in Fc1nc(Cl)ns1 398.0; ΔH 616.4 - 651.2 = -34.8 kJ/mol